Deprotonation enthalpies (computed, isolated molecules, 298.15 K, machine-learned potential, ±0.5 kcal/mol)

FC(F)(F)c1ccc(-c2cnc[nH]2)cc1:

ion formed,atom,deprotonation enthalpy (kcal/mol)
FC(F)(F)c1ccc(-c2cnc[n-]2)cc1,N,333.0

FC(F)c1cnc[nH]1:

ion formed,atom,deprotonation enthalpy (kcal/mol)
FC(F)c1cnc[n-]1,N,338.9

Fc1ccc(-c2cnc[nH]2)cc1:

ion formed,atom,deprotonation enthalpy (kcal/mol)
Fc1ccc(-c2cnc[n-]2)cc1,N,338.2

Fc1cnc[nH]1:

ion formed,atom,deprotonation enthalpy (kcal/mol)
Fc1cnc[n-]1,N,338.8

N#CCc1cnc[nH]1:

ion formed,atom,deprotonation enthalpy (kcal/mol)
N#CCc1cnc[n-]1,N,338.2
N#C[CH-]c1cnc[nH]1,C,350.2

N#Cc1ccc(-c2cnc[nH]2)cc1:

ion formed,atom,deprotonation enthalpy (kcal/mol)
N#Cc1ccc(-c2cnc[n-]2)cc1,N,329.7

N#Cc1cnc[nH]1:

ion formed,atom,deprotonation enthalpy (kcal/mol)
N#Cc1cnc[n-]1,N,329.2

O=C(O)Cc1cnc[nH]1:

ion formed,atom,deprotonation enthalpy (kcal/mol)
O=C([O-])Cc1cnc[nH]1,O,329.6
O=C(O)Cc1cnc[n-]1,N,330.7
O=C(O)[CH-]c1cnc[nH]1,C,344.4

O=Cc1cnc[nH]1:

ion formed,atom,deprotonation enthalpy (kcal/mol)
O=Cc1cnc[n-]1,N,336.2

O=[N+]([O-])c1cnc[nH]1:

ion formed,atom,deprotonation enthalpy (kcal/mol)
O=[N+]([O-])c1cnc[n-]1,N,326.8

OB(O)c1cnc[nH]1:

ion formed,atom,deprotonation enthalpy (kcal/mol)
OB(O)c1cnc[n-]1,N,341.2
[O-]B(O)c1cnc[nH]1,O,347.3